## Computed electron affinities of radicals (gas phase, 298.15 K, ±2 kJ/mol)

| radical | anion | electron affinity (kJ/mol) |
| --- | --- | --- |
| N#C[CH]N=CCc1ccccc1 | N#C[CH-]N=CCc1ccccc1 | 185 |
| [NH]C(=O)CC=NCC(N)=O | [NH-]C(=O)CC=NCC(N)=O | 361 |
| NC(=O)[CH]C=NCC(N)=O | NC(=O)[CH-]C=NCC(N)=O | 242 |
| NC(=O)[CH]N=CCC(N)=O | NC(=O)[CH-]N=CCC(N)=O | 203 |
| [NH]C(=O)CN=CCC(N)=O | [NH-]C(=O)CN=CCC(N)=O | 354 |
| [NH]C(=O)CC=NCCO | [NH-]C(=O)CC=NCCO | 319 |
| NC(=O)[CH]C=NCCO | NC(=O)[CH-]C=NCCO | 237 |
| NC(=O)CC=NCC[O] | NC(=O)CC=NCC[O-] | 299 |
| [NH]C(=O)CC=NCCl | [NH-]C(=O)CC=NCCl | 318 |
| [NH]C(=O)CC=NCF | [NH-]C(=O)CC=NCF | 302 |
| NC(=O)[CH]C=NCF | NC(=O)[CH-]C=NCF | 248 |
| [NH]C(=O)CC=NCO | [NH-]C(=O)CC=NCO | 341 |
| NC(=O)[CH]C=NCO | NC(=O)[CH-]C=NCO | 244 |
| NC(=O)CC=NC[O] | NC(=O)CC=NC[O-] | 287 |
| [NH]C(=O)CC=NCS | [NH-]C(=O)CC=NCS | 309 |
| NC(=O)[CH]C=NCS | NC(=O)[CH-]C=NCS | 243 |
| NC(=O)CC=NC[S] | NC(=O)CC=NC[S-] | 269 |
| [NH]C(=O)CC=NCc1ccccc1 | [NH-]C(=O)CC=NCc1ccccc1 | 304 |
| NC(=O)[CH]C=NCc1ccccc1 | NC(=O)[CH-]C=NCc1ccccc1 | 219 |